Calculated vibrations (gas phase, harmonic):

C=CC[C@H]1NC(=O)[C@H]1CC, C8H13NO:

Frequencies (harmonic, cm-1): 45, 75, 83, 103, 135, 170, 238, 268, 305, 406, 418, 427, 480, 534, 636, 702, 772, 792, 848, 881, 920, 943, 947, 992, 1008, 1025, 1062, 1097, 1105, 1153, 1179, 1204, 1212, 1248, 1277, 1294, 1318, 1332, 1340, 1384, 1394, 1414, 1420, 1457, 1482, 1499, 1507, 1519, 1692, 1840, 3031, 3037, 3040, 3044, 3068, 3081, 3097, 3115, 3131, 3140, 3148, 3237, 3616
Zero-point energy: 522.6 kJ/mol
Entropy at 298.15 K (vibrations below 60 cm^-1 counted as 60): 432.1 J/(mol K)
Rotational constants (GHz): 2.285, 0.801, 0.666

NC(=O)c1ccc(N[C@](N)(O[C@H]2CCCNC2)c2cc[nH]c2)nc1, C16H22N6O2:

Frequencies (harmonic, cm-1): 19, 30, 32, 42, 52, 62, 75, 95, 101, 140, 164, 192, 220, 236, 261, 268, 290, 297, 334, 339, 359, 380, 404, 411, 419, 436, 463, 475, 487, 500, 517, 524, 552, 574, 581, 620, 633, 643, 660, 694, 715, 744, 760, 764, 775, 794, 806, 824, 846, 854, 870, 873, 879, 892, 906, 933, 944, 973, 983, 988, 992, 1022, 1033, 1054, 1070, 1079, 1091, 1092, 1104, 1124, 1147, 1158, 1161, 1168, 1177, 1178, 1201, 1245, 1249, 1272, 1282, 1301, 1314, 1329, 1338, 1347, 1351, 1371, 1378, 1386, 1390, 1393, 1415, 1424, 1436, 1468, 1478, 1481, 1490, 1491, 1500, 1507, 1527, 1548, 1609, 1612, 1630, 1647, 1651, 1753, 3011, 3017, 3025, 3026, 3031, 3072, 3079, 3092, 3104, 3182, 3196, 3233, 3261, 3265, 3279, 3502, 3514, 3597, 3604, 3609, 3691, 3727
Zero-point energy: 1012.5 kJ/mol
Entropy at 298.15 K (vibrations below 60 cm^-1 counted as 60): 646.6 J/(mol K)
Rotational constants (GHz): 0.287, 0.164, 0.121

CN(C)c1cc(OC(F)(F)F)[nH]n1, C6H8F3N3O:

Frequencies (harmonic, cm-1): 19, 49, 62, 84, 158, 181, 204, 227, 282, 325, 352, 359, 406, 450, 469, 523, 561, 630, 634, 645, 710, 712, 768, 807, 920, 942, 1005, 1070, 1084, 1129, 1157, 1170, 1180, 1233, 1251, 1272, 1300, 1309, 1326, 1438, 1448, 1467, 1493, 1503, 1504, 1515, 1540, 1582, 1628, 2982, 2992, 3098, 3101, 3139, 3157, 3297, 3695
Zero-point energy: 404.0 kJ/mol
Entropy at 298.15 K (vibrations below 60 cm^-1 counted as 60): 464.2 J/(mol K)
Rotational constants (GHz): 2.007, 0.403, 0.365

CO[C@H](Br)CCC=O, C5H9BrO2:

Frequencies (harmonic, cm-1): 36, 88, 130, 133, 188, 204, 229, 288, 317, 427, 479, 553, 671, 734, 880, 919, 994, 1014, 1082, 1127, 1162, 1185, 1210, 1232, 1247, 1309, 1355, 1393, 1418, 1432, 1452, 1474, 1486, 1500, 1516, 1778, 2938, 3028, 3037, 3057, 3077, 3101, 3104, 3119, 3163
Zero-point energy: 360.5 kJ/mol
Entropy at 298.15 K (vibrations below 60 cm^-1 counted as 60): 411.1 J/(mol K)
Rotational constants (GHz): 1.718, 0.943, 0.720

C/N=C(/CC(=O)O)c1ccc(Cl)cc1, C10H10ClNO2:

Frequencies (harmonic, cm-1): 26, 49, 55, 67, 131, 156, 180, 209, 242, 257, 310, 357, 390, 411, 432, 494, 524, 587, 624, 640, 660, 732, 742, 797, 842, 847, 888, 930, 961, 971, 987, 1016, 1039, 1092, 1122, 1123, 1134, 1187, 1199, 1234, 1253, 1299, 1302, 1329, 1375, 1426, 1437, 1446, 1496, 1510, 1528, 1534, 1612, 1643, 1716, 1825, 3037, 3050, 3100, 3114, 3130, 3187, 3187, 3203, 3215, 3216
Zero-point energy: 483.4 kJ/mol
Entropy at 298.15 K (vibrations below 60 cm^-1 counted as 60): 485.8 J/(mol K)
Rotational constants (GHz): 1.499, 0.257, 0.232

C/N=C(\CC(=O)O)c1ccc(Cl)cc1, C10H10ClNO2:

Frequencies (harmonic, cm-1): 28, 44, 66, 82, 99, 135, 160, 211, 261, 298, 319, 327, 416, 437, 448, 495, 510, 556, 577, 639, 651, 660, 728, 747, 821, 847, 855, 908, 934, 980, 1000, 1016, 1034, 1092, 1093, 1121, 1126, 1150, 1168, 1204, 1234, 1298, 1314, 1331, 1334, 1381, 1430, 1434, 1483, 1505, 1524, 1533, 1614, 1642, 1688, 1815, 3017, 3091, 3096, 3137, 3155, 3200, 3206, 3216, 3221, 3766
Zero-point energy: 483.9 kJ/mol
Entropy at 298.15 K (vibrations below 60 cm^-1 counted as 60): 487.1 J/(mol K)
Rotational constants (GHz): 1.209, 0.306, 0.256